# Binding of pairs of molecules, calculated (gas phase, best geometry found, against the relaxed molecules far apart, from a machine-learned potential, ±0.1 kcal/mol)

| pair | interaction energy (kcal/mol) |
| --- | --- |
| F[C@@H]1CN1 with dimethyl sulfide, CSC | -5.3 |
| ethane, CC with fluoromethane, CF | -1.2 |
| hydrogen cyanide, C#N with fluoroform, FC(F)F | -3.2 |